## Deprotonation enthalpies (computed, gas phase, 298.15 K, ±0.5 kcal/mol)

### CC(=O)OC(CC#N)N=O

{"ion_formed": "CC(=O)OC([CH-]C#N)N=O", "atom": "C", "deprotonation_enthalpy_kcal_per_mol": 347.5}
{"ion_formed": "[CH2-]C(=O)OC(CC#N)N=O", "atom": "C", "deprotonation_enthalpy_kcal_per_mol": 356.4}

### FC(F)(F)c1cc2ccc(S)cc2o1

{"ion_formed": "FC(F)(F)c1cc2ccc([S-])cc2o1", "atom": "S", "deprotonation_enthalpy_kcal_per_mol": 330.7}

### COc1ccnc(C(=O)O)c1

{"ion_formed": "COc1ccnc(C(=O)[O-])c1", "atom": "O", "deprotonation_enthalpy_kcal_per_mol": 345.0}

### CN(C)C1CCC(S(C)(=O)=O)C1=O

{"ion_formed": "CN(C)C1CC[C-](S(C)(=O)=O)C1=O", "atom": "C", "deprotonation_enthalpy_kcal_per_mol": 338.3}
{"ion_formed": "CN(C)[C-]1CCC(S(C)(=O)=O)C1=O", "atom": "C", "deprotonation_enthalpy_kcal_per_mol": 345.9}
{"ion_formed": "[CH2-]S(=O)(=O)C1CCC(N(C)C)C1=O", "atom": "C", "deprotonation_enthalpy_kcal_per_mol": 360.6}